# Computed reaction energies (gas phase, 298.15 K, from a machine-learned potential, ±0.03 eV)

| reaction | type | reaction enthalpy (eV) | Gibbs energy of reaction (eV) | log10 K |
| --- | --- | --- | --- | --- |
| SC1CC=CCC1 + hydrogen bromide, Br -> SC1CCCC(Br)C1 | addition of hydrogen bromide to the C=C bond | -0.779 | -0.302 | 5.1 |
| SC1CC=CCC1 + water, O -> OC1CCCC(S)C1 | addition of water to the C=C bond | -0.452 | 0.047 | -0.8 |
| SC1CC=CCC1 + bromine, BrBr -> SC1CCC(Br)C(Br)C1 | addition of bromine to the C=C bond | -1.342 | -0.828 | 14.0 |
| SC1CC=CCC1 + chlorine, ClCl -> SC1CC=CC(Cl)C1 + hydrogen chloride, Cl | chlorination of a saturated carbon | -1.338 | -1.314 | 22.2 |
| CC(C)(C)c1nc2ccc(S)cc2[nH]1 + nitric acid, O[N+](=O)[O-] -> CC(C)(C)c1nc2ccc(S)c([N+](=O)[O-])c2[nH]1 + water, O | nitration of the aromatic ring with nitric acid | -1.340 | -1.222 | 20.7 |
| CC(C)(C)c1nc2ccc(S)cc2[nH]1 + chlorine, ClCl -> CC(C)(C)c1nc2c(Cl)cc(S)cc2[nH]1 + hydrogen chloride, Cl | chlorination of the aromatic ring | -1.232 | -1.197 | 20.2 |
| CC(C)(C)c1nc2ccc(S)cc2[nH]1 + nitric acid, O[N+](=O)[O-] -> CC(C)(C)c1nc2cc([N+](=O)[O-])c(S)cc2[nH]1 + water, O | nitration of the aromatic ring with nitric acid | -1.205 | -1.105 | 18.7 |
| CC(C)(C)c1nc2ccc(S)cc2[nH]1 + chlorine, ClCl -> CC(C)(CCl)c1nc2ccc(S)cc2[nH]1 + hydrogen chloride, Cl | chlorination of a saturated carbon | -1.264 | -1.221 | 20.6 |
| CC(=O)CC=CN(C)C + hydrogen, [H][H] -> CC(=O)CCCN(C)C | hydrogenation of the C=C bond | -1.126 | -0.698 | 11.8 |
| CC(=O)CC=CN(C)C + hydrogen bromide, Br -> CC(=O)CC(Br)CN(C)C | addition of hydrogen bromide to the C=C bond | -0.584 | -0.098 | 1.7 |
| CC(=O)CC=CN(C)C + methane, C -> acetone, CC(C)=O + CC=CN(C)C | exchange of groups with methane | 0.117 | 0.025 | -0.4 |
| CC(=O)CC=CN(C)C + hydrogen bromide, Br -> CC(=O)CCC(Br)N(C)C | addition of hydrogen bromide to the C=C bond | -0.908 | -0.430 | 7.3 |
| CS(=O)(=O)COCOCB(O)O + chlorine, ClCl -> CS(=O)(=O)COCOC(Cl)B(O)O + hydrogen chloride, Cl | chlorination of a saturated carbon | -1.251 | -1.219 | 20.6 |
| CS(=O)(=O)COCOCB(O)O + chlorine, ClCl -> CS(=O)(=O)COC(Cl)OCB(O)O + hydrogen chloride, Cl | chlorination of a saturated carbon | -1.316 | -1.287 | 21.8 |
| C=CNC(C=C)CCO + hydrogen, [H][H] -> C=CC(CCO)NCC | hydrogenation of the C=C bond | -1.139 | -0.782 | 13.2 |
| C=CNC(C=C)CCO + chlorine, ClCl -> C=CNC(Cl)(C=C)CCO + hydrogen chloride, Cl | chlorination of a saturated carbon | -1.429 | -1.404 | 23.7 |
| C=CNC(C=C)CCO + hydrogen bromide, Br -> C=CNC(CCO)CCBr | addition of hydrogen bromide to the C=C bond | -0.730 | -0.293 | 4.9 |
| C=CNC(C=C)CCO -> C=CNC(C=C)C=C + water, O | loss of water | 0.465 | -0.041 | 0.7 |
| CC#Cc1ccc(Cl)cc1 + hydrogen, [H][H] -> CC=Cc1ccc(Cl)cc1 | hydrogenation of the C#C bond to C=C | -1.689 | -1.271 | 21.5 |
| CC#Cc1ccc(Cl)cc1 + nitric acid, O[N+](=O)[O-] -> CC#Cc1ccc(Cl)cc1[N+](=O)[O-] + water, O | nitration of the aromatic ring with nitric acid | -1.080 | -1.018 | 17.2 |
| CC#Cc1ccc(Cl)cc1 + chlorine, ClCl -> ClCC#Cc1ccc(Cl)cc1 + hydrogen chloride, Cl | chlorination of a saturated carbon | -1.027 | -0.983 | 16.6 |
| CC#Cc1ccc(Cl)cc1 + nitric acid, O[N+](=O)[O-] -> CC#Cc1ccc(Cl)c([N+](=O)[O-])c1 + water, O | nitration of the aromatic ring with nitric acid | -0.994 | -0.937 | 15.8 |
| N#CC(O)(COC(F)(F)F)C1CCC1 + hydrogen, [H][H] -> CCC(C)C(O)(C#N)COC(F)(F)F | opening of the four-membered ring with hydrogen | -1.425 | -1.100 | 18.6 |
| N#CC(O)(COC(F)(F)F)C1CCC1 + methane, C -> acetonitrile, CC#N + OC(COC(F)(F)F)C1CCC1 | exchange of groups with methane | -0.029 | -0.096 | 1.6 |
| N#CC(O)(COC(F)(F)F)C1CCC1 + chlorine, ClCl -> N#CC(O)(COC(F)(F)F)C1CC(Cl)C1 + hydrogen chloride, Cl | chlorination of a saturated carbon | -1.345 | -1.312 | 22.2 |
| N#CC(O)(COC(F)(F)F)C1CCC1 -> N#CC(=COC(F)(F)F)C1CCC1 + water, O | loss of water | 0.358 | -0.151 | 2.6 |
| C=C(C)C1CN1C(=O)OC + hydrogen bromide, Br -> COC(=O)N1CC1C(C)CBr | addition of hydrogen bromide to the C=C bond | -0.716 | -0.231 | 3.9 |
| C=C(C)C1CN1C(=O)OC + hydrogen chloride, Cl -> COC(=O)N1CC1C(C)(C)Cl | addition of hydrogen chloride to the C=C bond | -0.764 | -0.276 | 4.7 |
| C=C(C)C1CN1C(=O)OC + hydrogen, [H][H] -> COC(=O)N1CC1C(C)C | hydrogenation of the C=C bond | -1.280 | -0.901 | 15.2 |
| C=C(C)C1CN1C(=O)OC + water, O -> COC(=O)N1CC1C(C)(C)O | addition of water to the C=C bond | -0.684 | -0.167 | 2.8 |